# Isomers of C14H11F3O, computed (gas phase, 298.15 K, ±1.2 kJ/mol)

isomer,enthalpy above the lowest of these (kJ/mol)
FC(F)(F)c1ccc(C/C=C/c2ccco2)cc1,0
FC(F)(F)c1ccc(C/C=C\c2ccco2)cc1,7